Conformers, calculated (isolated molecules, atoms numbered as in the SMILES, hydrogens last, ±0.004 eV)

C=C/N=C/C=C/N(C)C

conformer,shape,relative energy (eV)
1,C1-C2-N3-C4 -180°; N3-C4-C5-C6 -180°; C5-C6-N7-C8 155°,0.000
2,C1-C2-N3-C4 -179°; N3-C4-C5-C6 -3°; C5-C6-N7-C8 159°,0.066

C=C/N=C/C=C/OC(F)(F)F

conformer,shape,relative energy (eV)
1,C1-C2-N3-C4 -180°; N3-C4-C5-C6 180°; C5-C6-O7-C8 179°; C6-O7-C8-F9 180°,0.000
2,C1-C2-N3-C4 -179°; N3-C4-C5-C6 -180°; C5-C6-O7-C8 0°; C6-O7-C8-F9 61°,0.049
3,C1-C2-N3-C4 -180°; N3-C4-C5-C6 0°; C5-C6-O7-C8 179°; C6-O7-C8-F9 180°,0.070
4,C1-C2-N3-C4 -180°; N3-C4-C5-C6 -1°; C5-C6-O7-C8 0°; C6-O7-C8-F9 180°,0.124

C=C/N=C/C=C\OC(F)(F)F

conformer,shape,relative energy (eV)
1,C1-C2-N3-C4 -180°; N3-C4-C5-C6 180°; C5-C6-O7-C8 -179°; C6-O7-C8-F9 -60°,0.000
2,C1-C2-N3-C4 -180°; N3-C4-C5-C6 -180°; C5-C6-O7-C8 169°; C6-O7-C8-F9 179°,0.001
3,C1-C2-N3-C4 179°; N3-C4-C5-C6 0°; C5-C6-O7-C8 -180°; C6-O7-C8-F9 -60°,0.176
4,C1-C2-N3-C4 180°; N3-C4-C5-C6 179°; C5-C6-O7-C8 1°; C6-O7-C8-F9 180°,0.230

C=C/N=C\C=C/OC(F)(F)F

conformer,shape,relative energy (eV)
1,C1-C2-N3-C4 179°; N3-C4-C5-C6 180°; C5-C6-O7-C8 178°; C6-O7-C8-F9 -60°,0.000
2,C1-C2-N3-C4 169°; N3-C4-C5-C6 -52°; C5-C6-O7-C8 163°; C6-O7-C8-F9 60°,0.118

C=C/N=C\C=C\OC(F)(F)F

conformer,shape,relative energy (eV)
1,C1-C2-N3-C4 -180°; N3-C4-C5-C6 -180°; C5-C6-O7-C8 179°; C6-O7-C8-F9 180°,0.000
2,C1-C2-N3-C4 64°; N3-C4-C5-C6 -179°; C5-C6-O7-C8 179°; C6-O7-C8-F9 -179°,0.030
3,C1-C2-N3-C4 -180°; N3-C4-C5-C6 -179°; C5-C6-O7-C8 2°; C6-O7-C8-F9 180°,0.045
4,C1-C2-N3-C4 156°; N3-C4-C5-C6 -34°; C5-C6-O7-C8 -180°; C6-O7-C8-F9 60°,0.127

C=C/N=C/C=C\c1ccc(C)cc1

conformer,shape,relative energy (eV)
1,C1-C2-N3-C4 180°; N3-C4-C5-C6 -176°; C5-C6-C7-C8 -141°,0.000
2,C1-C2-N3-C4 -179°; N3-C4-C5-C6 -175°; C5-C6-C7-C8 39°,0.000
3,C1-C2-N3-C4 -180°; N3-C4-C5-C6 176°; C5-C6-C7-C8 140°,0.001
4,C1-C2-N3-C4 -179°; N3-C4-C5-C6 180°; C5-C6-C7-C8 -95°,0.075